Computed conformers (gas phase, atoms numbered as in the SMILES, hydrogens last, machine-learned potential, ±0.004 eV):

CC(=O)N[C@H]1C[C@]1(N)S[C@@H]1C[C@@H]1C(C)(C)CP(C)C

| conformer | shape | ΔE (eV) |
| --- | --- | --- |
| 1 | C1-C2-N4-C5 -178°; C2-N4-C5-C6 112°; C6-C7-N8-H27 168°; C6-C7-S9-C10 86°; C7-S9-C10-C11 -69° | 0.000 |
| 2 | C1-C2-N4-C5 -178°; C2-N4-C5-C6 118°; C6-C7-N8-H27 167°; C6-C7-S9-C10 84°; C7-S9-C10-C11 -72° | 0.012 |
| 3 | C1-C2-N4-C5 174°; C2-N4-C5-C6 157°; C6-C7-N8-H27 -78°; C6-C7-S9-C10 -114°; C7-S9-C10-C11 -39° | 0.056 |
| 4 | C1-C2-N4-C5 -177°; C2-N4-C5-C6 -145°; C6-C7-N8-H27 32°; C6-C7-S9-C10 -147°; C7-S9-C10-C11 -84° | 0.065 |
| 5 | C1-C2-N4-C5 6°; C2-N4-C5-C6 -155°; C6-C7-N8-H27 39°; C6-C7-S9-C10 77°; C7-S9-C10-C11 -85° | 0.132 |

C=CC[C@H](C=O)CC(=O)O

| conformer | shape | ΔE (eV) |
| --- | --- | --- |
| 1 | C1-C2-C3-C4 118°; C2-C3-C4-C5 69°; C3-C4-C5-O6 -126°; C3-C4-C7-C8 -67°; C4-C7-C8-O9 -12° | 0.000 |
| 2 | C1-C2-C3-C4 -116°; C2-C3-C4-C5 -176°; C3-C4-C5-O6 -128°; C3-C4-C7-C8 -86°; C4-C7-C8-O9 -24° | 0.005 |
| 3 | C1-C2-C3-C4 112°; C2-C3-C4-C5 -170°; C3-C4-C5-O6 -110°; C3-C4-C7-C8 -174°; C4-C7-C8-O9 13° | 0.026 |
| 4 | C1-C2-C3-C4 -117°; C2-C3-C4-C5 -170°; C3-C4-C5-O6 2°; C3-C4-C7-C8 -165°; C4-C7-C8-O9 9° | 0.036 |
| 5 | C1-C2-C3-C4 -114°; C2-C3-C4-C5 -170°; C3-C4-C5-O6 -127°; C3-C4-C7-C8 -76°; C4-C7-C8-O9 142° | 0.069 |

C=C[C@H](C#N)OC(=O)Cc1ccc([N+](=O)[O-])cc1

| conformer | shape | ΔE (eV) |
| --- | --- | --- |
| 1 | C1-C2-C3-C4 -2°; C2-C3-O6-C7 -154°; C3-O6-C7-O8 -1°; O6-C7-C9-C10 -74°; C7-C9-C10-C11 -86° | 0.000 |
| 2 | C1-C2-C3-C4 -2°; C2-C3-O6-C7 -154°; C3-O6-C7-O8 -1°; O6-C7-C9-C10 -75°; C7-C9-C10-C11 -80° | 0.000 |
| 3 | C1-C2-C3-C4 -1°; C2-C3-O6-C7 -153°; C3-O6-C7-O8 -1°; O6-C7-C9-C10 -73°; C7-C9-C10-C11 -89° | 0.000 |
| 4 | C1-C2-C3-C4 -130°; C2-C3-O6-C7 -86°; C3-O6-C7-O8 -7°; O6-C7-C9-C10 -80°; C7-C9-C10-C11 -78° | 0.003 |
| 5 | C1-C2-C3-C4 -120°; C2-C3-O6-C7 -157°; C3-O6-C7-O8 -1°; O6-C7-C9-C10 -78°; C7-C9-C10-C11 -78° | 0.027 |

C1C[C@H](C2CC2)[C@@H](C2CC2)C1

| conformer | shape | ΔE (eV) |
| --- | --- | --- |
| 1 | C2-C3-C4-C5 83°; C3-C7-C8-C9 -158° | 0.000 |
| 2 | C2-C3-C4-C5 156°; C3-C7-C8-C9 -157° | 0.007 |
| 3 | C2-C3-C4-C5 -45°; C3-C7-C8-C9 -155° | 0.049 |
| 4 | C2-C3-C4-C5 85°; C3-C7-C8-C9 38° | 0.065 |
| 5 | C2-C3-C4-C5 -91°; C3-C7-C8-C9 -87° | 0.076 |

CS[C@H]1CNC1=O

| conformer | shape | ΔE (eV) |
| --- | --- | --- |
| 1 | C1-S2-C3-C4 -61° | 0.000 |
| 2 | C1-S2-C3-C4 -167° | 0.001 |
| 3 | C1-S2-C3-C4 76° | 0.069 |

COC(=O)CC(C)(C)COC(=O)c1cc(C)ncc1C(C)=O

| conformer | shape | ΔE (eV) |
| --- | --- | --- |
| 1 | C1-O2-C3-O4 -2°; O2-C3-C5-C6 -115°; C3-C5-C6-C7 -60°; C5-C6-C9-O10 -61°; C6-C9-O10-C11 -180° | 0.000 |
| 2 | C1-O2-C3-O4 2°; O2-C3-C5-C6 39°; C3-C5-C6-C7 -78°; C5-C6-C9-O10 47°; C6-C9-O10-C11 172° | 0.032 |
| 3 | C1-O2-C3-O4 -3°; O2-C3-C5-C6 -167°; C3-C5-C6-C7 -64°; C5-C6-C9-O10 70°; C6-C9-O10-C11 -94° | 0.088 |
| 4 | C1-O2-C3-O4 0°; O2-C3-C5-C6 105°; C3-C5-C6-C7 177°; C5-C6-C9-O10 54°; C6-C9-O10-C11 -156° | 0.097 |
| 5 | C1-O2-C3-O4 2°; O2-C3-C5-C6 -166°; C3-C5-C6-C7 -68°; C5-C6-C9-O10 -64°; C6-C9-O10-C11 176° | 0.114 |